Enthalpies of isomers (computed, gas phase, 298.15 K)

C9H16O4 (±1 kJ/mol)

isomer,enthalpy above the lowest of these (kJ/mol)
CC(C)(C)[C@@H]1CO[C@@H](C(=O)OO)C1,0
CC(C)(C)[C@@H]1CO[C@H](C(=O)OO)C1,1

C14H10N4O2S2 (±1.3 kJ/mol)

isomer,enthalpy above the lowest of these (kJ/mol)
O=S(=O)(/C(=C/c1ccns1)c1ccccc1)c1nccnn1,0
O=S(=O)(/C(=C\c1ccns1)c1ccccc1)c1nccnn1,22

C12H9N (±1 kJ/mol)

isomer,enthalpy above the lowest of these (kJ/mol)
C#CC/C=C/c1cccc(C#N)c1,0
C#CC/C=C\c1cccc(C#N)c1,9

C8H13NO3 (±2 kJ/mol)

isomer,enthalpy above the lowest of these (kJ/mol)
CC(=O)N[C@@H]1CC[C@H](C(=O)O)C1,0
CC(=O)N[C@@H]1CC[C@H]1CC(=O)O,72

C10H12N4O4S2 (±1.3 kJ/mol)

isomer,enthalpy above the lowest of these (kJ/mol)
C[C@@H]1Cc2cnsc2N[C@H]1S(=O)(=O)c1cc(NO)no1,0
C[C@@H]1Cc2cnsc2N[C@@H]1S(=O)(=O)c1cc(NO)no1,5

C4H6F2O (±1.4 kJ/mol)

isomer,enthalpy above the lowest of these (kJ/mol)
CC(=O)CC(F)F,0
O=CCCC(F)F,20
C=C[C@@H](O)C(F)F,73
FC(F)[C@@H]1CCO1,118

C19H22N4O (±4 kJ/mol)

isomer,enthalpy above the lowest of these (kJ/mol)
CCCC(C)(C)n1nccc1NC(=O)c1ccc2cccnc2c1,0
O=C(c1ccccc1)N(/C=C\[C@@H]1CCCNCC1)c1ccncn1,89

C7H15N3O (±0.9 kJ/mol)

isomer,enthalpy above the lowest of these (kJ/mol)
CN[C@@H]1CCN[C@H](/C=N/O)C1,0
CN[C@@H]1CCN[C@H](/C=N\O)C1,3
CN[C@@H]1CCN[C@@H](/C=N\O)C1,5
CN[C@@H]1CCN[C@@H](/C=N/O)C1,6